**Computed geometry (gas phase, Å, at the energy minimum)**

28
C8H16N2O2
C -1.664 -2.658 0.101
O 1.655 2.177 -1.346
O 3.069 2.413 1.146
H 1.570 3.720 0.609
H 0.568 0.060 -2.060
H -1.146 -0.716 1.809
H -0.010 -2.594 -2.035
C -0.976 -2.067 -2.080
C 0.260 0.859 1.668
H -2.089 -2.318 1.041
C 1.726 2.817 1.197
H 1.489 3.006 2.241
H -0.906 -1.276 -2.820
C -0.839 0.012 1.061
H -1.731 -2.773 -2.419
H -0.764 -3.255 0.318
N -1.378 -1.537 -0.784
H -0.136 1.430 2.508
C 0.906 1.530 -0.622
H 0.551 -1.252 0.024
H -0.885 0.916 -1.560
C -0.354 -0.662 -0.214
N 0.811 1.804 0.708
H -1.706 0.630 0.819
H 1.059 0.218 2.055
H 3.289 2.384 0.208
H -2.396 -3.307 -0.376
C 0.030 0.439 -1.196
SMILES: CN(C)[C@@H]1CCN(CO)C(=O)C1